Calculated heats of reaction (isolated molecules, 298.15 K, machine-learned potential, ±2 kJ/mol):

reaction,heat of reaction (kJ/mol),Gibbs energy of reaction (kJ/mol)
OCC=COCCl + Cl = COC=CCO + ClCl,123.0,121.1
COCCCO = COC=CCO + [H][H],112.5,75.9
CC(C)(C(=O)O)C(Cl)CN + Cl = CC(C)(CCN)C(=O)O + ClCl,117.7,111.7
CC(C)(CC(N)Cl)C(=O)O + Cl = CC(C)(CCN)C(=O)O + ClCl,151.4,149.2